Calculated positions (Å), relaxed positions (Å), forces (eV/Å, ±0.009) and work on the way back, half of force times distance (eV), a distorted molecule. Atoms in the order of the SMILES, hydrogens last

O=C(O)COC(=O)CF:

atom x y z x0 y0 z0 Fx Fy Fz work
O1 1.23 1.09 1.23 1.22 1.05 1.24 0.76 -2.29 -3.66 0.02
C2 1.72 0.60 0.14 1.68 0.65 0.21 -3.13 2.53 6.75 0.36
O3 2.81 1.12 -0.26 2.81 1.12 -0.35 2.56 -1.21 -3.88 0.17
C4 1.13 -0.49 -0.65 1.11 -0.47 -0.62 -0.17 -0.04 -0.38 0.00
O5 -0.07 -0.91 -0.05 -0.11 -0.94 -0.07 -0.61 -0.48 -0.27 0.02
C6 -1.14 -0.09 -0.28 -1.15 -0.09 -0.23 0.06 -1.90 2.24 0.06
O7 -1.09 0.91 -0.87 -1.11 0.91 -0.90 0.05 2.36 -1.94 0.03
C8 -2.30 -0.62 0.52 -2.32 -0.60 0.56 -1.19 1.45 0.47 0.04
F9 -3.51 0.12 0.33 -3.43 0.16 0.30 1.95 -0.92 0.00 0.06
H10 3.07 1.83 0.26 3.13 1.82 0.22 0.22 1.46 1.48 -0.03
H11 1.81 -1.35 -0.71 1.79 -1.32 -0.61 -0.22 0.25 -0.03 0.00
H12 0.94 -0.06 -1.63 0.97 -0.12 -1.64 0.10 -0.26 -0.24 0.01
H13 -2.49 -1.63 0.29 -2.52 -1.63 0.29 -0.30 -1.01 -0.32 0.00
H14 -2.03 -0.54 1.58 -2.08 -0.54 1.62 -0.07 0.07 -0.22 0.00

Sum of the work: 0.74 eV. Energy above the relaxed shape: 0.76 eV